Bond lengths and angles, computed (gas phase, atoms numbered as in the SMILES, hydrogens last)

**Cc1ccc(/C=N/Cc2ccco2)cc1**

| bond | length (Å) |
| --- | --- |
| C1-C2 | 1.502 |
| C2:C3 | 1.392 |
| C3:C4 | 1.391 |
| C4:C5 | 1.392 |
| C5-C6 | 1.467 |
| C6=N7 | 1.272 |
| N7-C8 | 1.456 |
| C8-C9 | 1.485 |
| C9:C10 | 1.356 |
| C10:C11 | 1.433 |
| C11:C12 | 1.354 |
| C12:O13 | 1.360 |
| C5:C14 | 1.398 |
| C14:C15 | 1.384 |
| C15:C2 | 1.400 |
| O13:C9 | 1.363 |

| angle | value (degrees) |
| --- | --- |
| C1-C2-C3 | 121.1 |
| C1-C2-C15 | 120.6 |
| C3-C2-C15 | 118.4 |
| C2-C3-C4 | 120.7 |
| C3-C4-C5 | 120.6 |
| C4-C5-C6 | 119.4 |
| C4-C5-C14 | 119.0 |
| C6-C5-C14 | 121.6 |
| C5-C6-N7 | 122.6 |
| C6-N7-C8 | 116.4 |
| N7-C8-C9 | 110.7 |
| C8-C9-C10 | 133.5 |
| C8-C9-O13 | 116.3 |
| C10-C9-O13 | 110.2 |

**O=C1CCCC[C@@H]1Cl**

| bond | length (Å) |
| --- | --- |
| O1=C2 | 1.209 |
| C2-C3 | 1.506 |
| C3-C4 | 1.534 |
| C4-C5 | 1.525 |
| C5-C6 | 1.524 |
| C6-C7 | 1.523 |
| C7-Cl8 | 1.797 |
| C7-C2 | 1.523 |

| angle | value (degrees) |
| --- | --- |
| O1-C2-C3 | 123.9 |
| O1-C2-C7 | 120.5 |
| C3-C2-C7 | 115.5 |
| C2-C3-C4 | 109.8 |
| C3-C4-C5 | 111.3 |
| C4-C5-C6 | 110.9 |
| C5-C6-C7 | 112.2 |
| C6-C7-Cl8 | 110.6 |
| C6-C7-C2 | 110.9 |
| Cl8-C7-C2 | 108.0 |

**FC(F)(F)c1c(CO[C@@H]2CCCCCN2)nnc2[nH]nnc12**

| bond | length (Å) |
| --- | --- |
| F1-C2 | 1.332 |
| C2-F3 | 1.333 |
| C2-F4 | 1.330 |
| C2-C5 | 1.512 |
| C5:C6 | 1.398 |
| C6-C7 | 1.514 |
| C7-O8 | 1.408 |
| O8-C9 | 1.447 |
| C9-C10 | 1.523 |
| C10-C11 | 1.528 |
| C11-C12 | 1.530 |
| C12-C13 | 1.525 |
| C13-C14 | 1.523 |
| C14-N15 | 1.459 |
| C6:N16 | 1.358 |
| N16:N17 | 1.318 |
| N17:C18 | 1.326 |
| C18:N19 | 1.356 |
| N19:N20 | 1.347 |
| N20:N21 | 1.293 |
| N21:C22 | 1.380 |
| C22:C5 | 1.390 |
| N15-C9 | 1.424 |
| C22:C18 | 1.396 |

| angle | value (degrees) |
| --- | --- |
| F1-C2-F3 | 107.6 |
| F1-C2-F4 | 107.2 |
| F1-C2-C5 | 110.1 |
| F3-C2-F4 | 108.1 |
| F3-C2-C5 | 111.0 |
| F4-C2-C5 | 112.6 |
| C2-C5-C6 | 125.0 |
| C2-C5-C22 | 120.3 |
| C6-C5-C22 | 114.7 |
| C5-C6-C7 | 123.3 |
| C5-C6-N16 | 123.5 |
| C7-C6-N16 | 113.1 |
| C6-C7-O8 | 111.6 |
| C7-O8-C9 | 113.7 |

**OC[C@@H]1CO[C@@H](Cl)C[C@@]1(CO)OC(F)(F)F**

| bond | length (Å) |
| --- | --- |
| O1-C2 | 1.412 |
| C2-C3 | 1.528 |
| C3-C4 | 1.526 |
| C4-O5 | 1.425 |
| O5-C6 | 1.394 |
| C6-Cl7 | 1.771 |
| C6-C8 | 1.522 |
| C8-C9 | 1.530 |
| C9-C10 | 1.533 |
| C10-O11 | 1.414 |
| C9-O12 | 1.465 |
| O12-C13 | 1.338 |
| C13-F14 | 1.336 |
| C13-F15 | 1.336 |
| C13-F16 | 1.324 |
| C9-C3 | 1.536 |

| angle | value (degrees) |
| --- | --- |
| O1-C2-C3 | 114.0 |
| C2-C3-C4 | 110.3 |
| C2-C3-C9 | 116.8 |
| C4-C3-C9 | 109.6 |
| C3-C4-O5 | 111.8 |
| C4-O5-C6 | 110.3 |
| O5-C6-Cl7 | 107.4 |
| O5-C6-C8 | 111.3 |
| Cl7-C6-C8 | 109.4 |
| C6-C8-C9 | 109.9 |
| C8-C9-C10 | 109.3 |
| C8-C9-O12 | 112.7 |
| C8-C9-C3 | 108.7 |
| C10-C9-O12 | 100.8 |

**OC[C@@H]1CO[C@H](Cl)C[C@@]1(CO)OC(F)(F)F**

| bond | length (Å) |
| --- | --- |
| O1-C2 | 1.417 |
| C2-C3 | 1.529 |
| C3-C4 | 1.520 |
| C4-O5 | 1.431 |
| O5-C6 | 1.405 |
| C6-Cl7 | 1.771 |
| C6-C8 | 1.519 |
| C8-C9 | 1.528 |
| C9-C10 | 1.525 |
| C10-O11 | 1.411 |
| C9-O12 | 1.476 |
| O12-C13 | 1.336 |
| C13-F14 | 1.339 |
| C13-F15 | 1.340 |
| C13-F16 | 1.324 |
| C9-C3 | 1.537 |

| angle | value (degrees) |
| --- | --- |
| O1-C2-C3 | 114.7 |
| C2-C3-C4 | 111.3 |
| C2-C3-C9 | 114.2 |
| C4-C3-C9 | 109.5 |
| C3-C4-O5 | 110.5 |
| C4-O5-C6 | 109.2 |
| O5-C6-Cl7 | 107.1 |
| O5-C6-C8 | 111.7 |
| Cl7-C6-C8 | 109.6 |
| C6-C8-C9 | 112.8 |
| C8-C9-C10 | 110.1 |
| C8-C9-O12 | 113.1 |
| C8-C9-C3 | 111.9 |
| C10-C9-O12 | 108.1 |

**NC[C@@H]1C[C@H](S)OC1=O**

| bond | length (Å) |
| --- | --- |
| N1-C2 | 1.459 |
| C2-C3 | 1.521 |
| C3-C4 | 1.521 |
| C4-C5 | 1.525 |
| C5-S6 | 1.792 |
| C5-O7 | 1.441 |
| O7-C8 | 1.356 |
| C8=O9 | 1.197 |
| C8-C3 | 1.518 |

| angle | value (degrees) |
| --- | --- |
| N1-C2-C3 | 110.0 |
| C2-C3-C4 | 116.4 |
| C2-C3-C8 | 111.2 |
| C4-C3-C8 | 102.3 |
| C3-C4-C5 | 102.4 |
| C4-C5-S6 | 110.9 |
| C4-C5-O7 | 105.5 |
| S6-C5-O7 | 111.3 |
| C5-O7-C8 | 110.3 |
| O7-C8-O9 | 122.5 |
| O7-C8-C3 | 109.9 |
| O9-C8-C3 | 127.6 |